Relaxed molecules, calculated positions (bohr). Atoms in the order of the SMILES, hydrogens last

**C=CCCOC(=N)Cc1ccc(C(F)(F)F)cc1**

atom x y z
C1 -4.631 -9.233 4.514
C2 -2.745 -8.069 3.323
C3 -0.433 -7.066 4.610
C4 -0.175 -4.225 4.381
O5 0.094 -3.650 1.746
C6 0.354 -1.186 1.181
N7 0.391 0.494 2.885
C8 0.573 -0.877 -1.652
C9 0.863 1.820 -2.471
C10 -1.261 3.305 -2.950
C11 -1.012 5.822 -3.649
C12 1.384 6.875 -3.872
C13 1.666 9.612 -4.549
F14 -0.258 10.440 -5.962
F15 1.744 11.081 -2.485
F16 3.795 10.053 -5.836
C17 3.521 5.424 -3.392
C18 3.252 2.909 -2.697
H19 -4.579 -9.541 6.537
H20 -6.269 -9.912 3.505
H21 -2.854 -7.783 1.298
H22 1.257 -7.941 3.813
H23 -0.492 -7.544 6.615
H24 -1.835 -3.248 5.112
H25 1.475 -3.524 5.394
H26 0.603 2.230 2.095
H27 2.173 -2.013 -2.283
H28 -1.111 -1.716 -2.496
H29 -3.123 2.483 -2.780
H30 -2.665 6.954 -4.034
H31 5.379 6.248 -3.578
H32 4.913 1.777 -2.327

**COCCC[C@H]([SiH3])Br**

atom x y z
C1 4.578 3.502 -0.225
O2 2.982 1.741 0.971
C3 3.100 -0.648 -0.214
C4 1.400 -2.463 1.194
C5 -1.302 -1.500 1.499
C6 -2.590 -0.665 -0.928
Si7 -5.947 0.403 -0.470
Br8 -2.722 -3.450 -3.394
H9 4.381 5.289 0.765
H10 6.551 2.893 -0.151
H11 4.046 3.763 -2.208
H12 5.050 -1.349 -0.213
H13 2.512 -0.479 -2.196
H14 2.187 -2.809 3.068
H15 1.399 -4.261 0.185
H16 -1.283 0.147 2.746
H17 -2.442 -2.956 2.415
H18 -1.487 0.791 -1.874
H19 -7.406 -1.699 0.630
H20 -5.957 2.567 1.298
H21 -7.048 1.181 -2.904

C6 [C@H]: H18, Si7, Br8 anticlockwise seen from C5

**NC[C@H](Cl)COc1ccccc1**

atom x y z
N1 2.757 -2.449 -5.216
C2 4.073 -0.313 -4.087
C3 4.560 -0.772 -1.298
Cl4 6.567 -3.479 -0.911
C5 2.180 -1.251 0.214
O6 0.780 1.032 0.115
C7 -1.445 1.096 1.410
C8 -2.460 -0.956 2.701
C9 -4.754 -0.674 3.967
C10 -6.028 1.615 3.956
C11 -4.990 3.659 2.656
C12 -2.714 3.409 1.389
H13 2.117 -1.991 -6.954
H14 3.949 -3.928 -5.415
H15 5.872 0.149 -4.993
H16 2.852 1.342 -4.207
H17 5.590 0.816 -0.497
H18 2.662 -1.716 2.165
H19 1.122 -2.803 -0.637
H20 -1.505 -2.757 2.732
H21 -5.538 -2.276 4.964
H22 -7.803 1.813 4.942
H23 -5.959 5.455 2.633
H24 -1.883 4.973 0.374

C3 [C@H]: H17, Cl4, C5 anticlockwise seen from C2

**CC(C)(C)/C=C\C=N\[C@H]1CO1**

atom x y z
C1 0.291 3.679 -1.706
C2 -1.924 2.707 -0.112
C3 -3.317 0.591 -1.517
C4 -3.771 4.895 0.291
C5 -1.034 1.822 2.465
C6 0.600 -0.028 3.066
C7 1.937 -1.679 1.321
N8 3.441 -3.363 2.180
C9 4.654 -4.950 0.393
C10 3.306 -7.054 -0.776
O11 3.955 -4.841 -2.211
H12 1.651 2.199 -2.134
H13 -0.412 4.432 -3.492
H14 1.285 5.189 -0.719
H15 -4.043 1.303 -3.312
H16 -2.092 -1.010 -1.917
H17 -4.909 -0.089 -0.401
H18 -2.855 6.453 1.279
H19 -4.457 5.600 -1.521
H20 -5.397 4.290 1.402
H21 -1.845 2.840 4.051
H22 1.001 -0.382 5.040
H23 1.648 -1.485 -0.702
H24 6.668 -5.119 0.713
H25 1.310 -7.252 -0.369
H26 4.310 -8.753 -1.310

C5=C6 Z: C2 and C7 on the same side
C7=N8 E: C6 and C9 on opposite sides